Effects of one substituent, calculated (isolated molecules, 298.15 K, ±2 kJ/mol):

**Bond dissociation enthalpy**

| substituent | molecule | product | bond dissociation enthalpy (kJ/mol) |
| --- | --- | --- | --- |
| 2-hydroxyethyl | N#CC(CCCO)C(=O)O | N#CC(CCCO)C([O])=O + [H] | 461 |
| 4-methoxyphenyl | COc1ccc(CC(C#N)C(=O)O)cc1 | COc1ccc(CC(C#N)C([O])=O)cc1 + [H] | 464 |
| H | CC(C#N)C(=O)O | CC(C#N)C([O])=O + [H] | 465 |
| 4-cyanophenyl | N#Cc1ccc(CC(C#N)C(=O)O)cc1 | N#Cc1ccc(CC(C#N)C([O])=O)cc1 + [H] | 466 |
| dihydroxyboryl | N#CC(CB(O)O)C(=O)O | N#CC(CB(O)O)C([O])=O + [H] | 468 |
| cyanomethyl | N#CCCC(C#N)C(=O)O | N#CCCC(C#N)C([O])=O + [H] | 469 |
| acetamido | CC(=O)NCC(C#N)C(=O)O | CC(=O)NCC(C#N)C([O])=O + [H] | 469 |

**Deprotonation enthalpy**

| substituent | molecule | product | deprotonation enthalpy (kJ/mol) |
| --- | --- | --- | --- |
| acetyl | CC(=O)C(=O)CCc1ccccc1 | CC(=O)C(=O)[CH-]Cc1ccccc1 | 1457 |
| chloromethyl | O=C(CCl)CCc1ccccc1 | O=C([CH-]Cc1ccccc1)CCl | 1470 |
| mercapto | O=C(S)CCc1ccccc1 | O=C(S)[CH-]Cc1ccccc1 | 1482 |
| acetamido | CC(=O)NC(=O)CCc1ccccc1 | CC(=O)NC(=O)[CH-]Cc1ccccc1 | 1483 |
| 2-furyl | O=C(CCc1ccccc1)c1ccco1 | O=C([CH-]Cc1ccccc1)c1ccco1 | 1484 |
| propargyl | C#CCC(=O)CCc1ccccc1 | C#CCC(=O)[CH-]Cc1ccccc1 | 1487 |
| fluoro | O=C(F)CCc1ccccc1 | O=C(F)[CH-]Cc1ccccc1 | 1487 |
| H | O=CCCc1ccccc1 | O=C[CH-]Cc1ccccc1 | 1500 |
| methoxy | COC(=O)CCc1ccccc1 | COC(=O)[CH-]Cc1ccccc1 | 1535 |

**Proton affinity**

| substituent | molecule | product | proton affinity (kJ/mol) |
| --- | --- | --- | --- |
| chloro | CC(=O)CC(=O)CCl | CC(=O)CC(=[OH+])CCl | 810 |
| carboxy | CC(=O)CC(=O)CC(=O)O | CC(=O)CC(=[OH+])CC(=O)O | 856 |
| methylthio | CSCC(=O)CC(C)=O | CSCC(=[OH+])CC(C)=O | 859 |
| H | CC(=O)CC(C)=O (acetylacetone) | CC(=O)CC(C)=[OH+] | 867 |
| 2-thienyl | CC(=O)CC(=O)Cc1cccs1 | CC(=O)CC(=[OH+])Cc1cccs1 | 873 |
| ethyl | CCCC(=O)CC(C)=O | CCCC(=[OH+])CC(C)=O | 875 |
| dimethylamino | CC(=O)CC(=O)CN(C)C | CC(=O)CC(=[OH+])CN(C)C | 877 |
| cyclopropyl | CC(=O)CC(=O)CC1CC1 | CC(=O)CC(=[OH+])CC1CC1 | 879 |
| phenyl | CC(=O)CC(=O)Cc1ccccc1 | CC(=O)CC(=[OH+])Cc1ccccc1 | 883 |
| dimethylphosphino | CC(=O)CC(=O)CP(C)C | CC(=O)CC(=[OH+])CP(C)C | 895 |